Reaction enthalpies from bond strengths (computed, gas phase, 298.15 K, bond dissociation enthalpies in kJ/mol, ±3 kJ/mol)

CC(C)(C)CNC(=O)C(N)c1ccccc1 + chlorine, ClCl -> hydrogen chloride, Cl + CC(C)(C)CNC(=O)C(N)c1ccc(Cl)cc1; broken H-C in CC(C)(C)CNC(=O)C(N)c1ccccc1 472, Cl-Cl in chlorine, ClCl 242; formed H-Cl in hydrogen chloride, Cl 431, C-Cl in CC(C)(C)CNC(=O)C(N)c1ccc(Cl)cc1 400; ΔH 714 - 831 = -117 kJ/mol